## Electron affinities of radicals, computed (gas phase, 298.15 K, from a machine-learned potential, ±0.5 kcal/mol)

{"radical": "CN1CCOC(C[NH])C1", "anion": "CN1CCOC(C[NH-])C1", "electron_affinity_kcal_per_mol": 21.0}
{"radical": "COC(=O)CNC(=O)[C](N)F", "anion": "COC(=O)CNC(=O)[C-](N)F", "electron_affinity_kcal_per_mol": 25.3}
{"radical": "COC(=O)[CH]NC(=O)C(N)F", "anion": "COC(=O)[CH-]NC(=O)C(N)F", "electron_affinity_kcal_per_mol": 41.1}
{"radical": "CC(=O)NCNS(=O)(=O)[CH]O", "anion": "CC(=O)NCNS(=O)(=O)[CH-]O", "electron_affinity_kcal_per_mol": 46.0}
{"radical": "[CH2]C(=O)NCNS(=O)(=O)CO", "anion": "[CH2-]C(=O)NCNS(=O)(=O)CO", "electron_affinity_kcal_per_mol": 61.7}
{"radical": "COC(=O)C[N]C(=O)C(N)F", "anion": "COC(=O)C[N-]C(=O)C(N)F", "electron_affinity_kcal_per_mol": 75.7}
{"radical": "CC(=O)NC[N]S(=O)(=O)CO", "anion": "CC(=O)NC[N-]S(=O)(=O)CO", "electron_affinity_kcal_per_mol": 87.0}
{"radical": "CC(=O)[N]CNS(=O)(=O)CO", "anion": "CC(=O)[N-]CNS(=O)(=O)CO", "electron_affinity_kcal_per_mol": 87.9}
{"radical": "CC(=O)NCNS(=O)(=O)C[O]", "anion": "CC(=O)NCNS(=O)(=O)C[O-]", "electron_affinity_kcal_per_mol": 89.1}